# Geometry of CCN1[C@H](C(=O)O)C[C@@H](F)[C@]1(NC(=O)c1ccno1)C(F)(F)F, C12H13F4N3O4, computed (isolated molecules, Å, at the energy minimum)

36
CCN1[C@H](C(=O)O)C[C@@H](F)[C@]1(NC(=O)c1ccno1)C(F)(F)F C12H13F4N3O4
H -0.976 -1.202 -1.001
F 1.463 2.080 -1.048
F 0.632 3.096 0.638
H 4.038 -5.079 0.720
H -1.651 0.950 -3.075
C 2.447 -2.293 0.371
N -0.856 0.824 -0.422
H -1.694 -0.797 -3.305
O -4.300 1.781 -0.363
H -1.675 2.733 1.414
H -1.571 2.569 -1.259
C -0.805 -0.220 -1.457
C 3.422 -4.197 0.741
C 1.206 1.944 0.240
O 1.906 -2.858 1.466
C -1.811 -0.001 -2.572
F 2.352 1.827 0.905
C 0.240 0.775 0.561
C -3.111 1.852 -0.497
C 3.416 -3.088 -0.143
C -1.780 1.662 1.576
H 0.200 -0.213 -1.871
O -2.520 2.783 -1.256
N 2.535 -4.076 1.697
H 0.644 -1.052 1.469
O 2.405 -0.447 -1.074
H -2.840 -0.035 -2.217
H 0.178 1.670 2.586
C -2.141 0.959 0.265
N 0.938 -0.481 0.692
C -0.443 1.067 1.930
H -2.631 -0.001 0.447
H 4.020 -2.899 -1.010
H -2.510 1.489 2.360
C 1.939 -0.976 -0.088
F -0.668 -0.144 2.579

Rotational constants (GHz): 0.451, 0.173, 0.165